Calculated proton affinities (isolated molecules, 298.15 K, ±0.02 eV):

COc1ncc(F)nn1:

ion formed: atom; proton affinity (eV)
COc1ncc(F)n[nH+]1: N; 9.105
COc1ncc(F)[nH+]n1: N; 8.713
COc1nnc(F)c[nH+]1: N; 8.591
C[OH+]c1ncc(F)nn1: O; 7.485

COc1ncn[nH]1:

COc1[nH]nc[nH+]1: N; 9.309
COc1nc[nH+][nH]1: N; 9.082
C[OH+]c1ncn[nH]1: O; 7.191